Calculated positions (Å) and forces (eV/Å, ±0.009), a distorted molecule. Atoms in the order of the SMILES, hydrogens last

CCCC(=O)C(=O)Cc1ccccc1

Energy above the relaxed shape: 0.693 eV

atom x y z Fx Fy Fz
C1 0.277 -2.234 0.003 0.020 -0.002 -0.003
C2 -0.019 -1.967 1.472 -0.021 -0.020 0.018
C3 1.136 -1.258 2.191 0.016 0.014 0.011
C4 1.404 0.090 1.588 -0.002 0.000 -0.007
O5 2.414 0.390 0.990 -0.002 0.004 -0.005
C6 0.311 1.158 1.769 -0.017 -0.022 0.029
O7 -0.439 1.096 2.717 0.020 0.009 -0.013
C8 0.241 2.223 0.702 -0.061 0.011 0.048
C9 -0.266 1.577 -0.566 -0.236 -0.223 -0.360
C10 0.581 1.347 -1.647 0.027 0.005 0.015
C11 0.108 0.706 -2.788 -0.344 0.034 0.310
C12 -1.214 0.280 -2.853 -2.252 -0.242 0.967
C13 -2.188 0.461 -1.778 10.832 3.448 0.443
C14 -1.591 1.143 -0.636 -1.918 -1.074 -1.140
H15 0.389 -1.306 -0.559 0.002 0.000 -0.003
H16 1.201 -2.803 -0.109 -0.012 -0.001 0.001
H17 -0.529 -2.801 -0.459 -0.009 -0.001 -0.001
H18 -0.927 -1.368 1.571 0.006 -0.002 -0.003
H19 -0.210 -2.906 1.993 0.007 0.016 -0.015
H20 2.053 -1.840 2.118 -0.006 0.001 0.005
H21 0.877 -1.115 3.241 -0.001 -0.004 -0.007
H22 1.235 2.634 0.539 -0.001 -0.007 -0.019
H23 -0.433 3.002 1.051 0.007 -0.009 -0.006
H24 1.616 1.657 -1.588 0.001 0.005 -0.003
H25 0.774 0.535 -3.622 -0.072 -0.027 -0.011
H26 -1.580 -0.220 -3.738 0.177 -0.025 -0.169
H27 -3.092 0.171 -1.817 -6.282 -2.004 -0.263
H28 -2.250 1.311 0.207 0.122 0.115 0.180

Bond to hydrogen, length, relaxed length, force on H away from its neighbour:
C1–H15 1.091 1.091 0.002
C1–H16 1.091 1.091 -0.010
C1–H17 1.088 1.088 0.008
C2–H18 1.092 1.092 -0.006
C2–H19 1.091 1.091 -0.022
C3–H20 1.089 1.089 -0.006
C3–H21 1.091 1.091 -0.007
C8–H22 1.088 1.088 -0.001
C8–H23 1.088 1.088 -0.013
C10–H24 1.082 1.082 0.002
C11–H25 1.081 1.081 -0.032
C12–H26 1.080 1.080 0.090
C13–H27 0.950 1.080 6.599
C14–H28 1.083 1.083 0.084